**Computed electron affinities of radicals (gas phase, 298.15 K, ±2 kJ/mol)**

radical: anion, electron affinity (kJ/mol)
Fc1coc([S])n1: Fc1coc([S-])n1, 283
N#Cc1coc(C([O])=O)n1: N#Cc1coc(C(=O)[O-])n1, 427
N#Cc1coc(C([NH])=O)n1: N#Cc1coc(C([NH-])=O)n1, 359
N#Cc1coc(C[NH])n1: N#Cc1coc(C[NH-])n1, 153